Relaxed molecules, calculated positions (pm). Atoms in no particular order

18
C6H9FOS
C 183.2 154.8 161.5
C 108.9 240.4 66.7
S -151.1 -203.3 -11.5
C 13.2 2.1 47.1
O -104.1 -343.7 -15.9
C 129.0 91.9 36.7
H -316.3 -233.6 -176.6
H 201.4 66.8 -39.5
C -10.5 -99.0 -36.5
H 163.1 312.4 7.6
F 121.2 123.9 279.1
H -56.2 20.5 128.4
H 9.3 269.2 97.0
H 55.6 -127.0 -117.9
H -252.8 -66.5 -179.5
H -156.8 -201.6 -249.3
C -226.9 -171.9 -171.5
H 289.9 164.8 174.1

SMILES: C[S@@](=O)/C=C/[C@H]1C[C@H]1F

---

17
C6H4N4O3
N -194.3 366.2 90.3
H -75.7 136.2 -212.9
H 49.8 -102.5 -272.1
O -83.9 163.7 204.2
C 129.1 -243.4 -24.6
N 143.8 -268.8 107.5
C 28.9 -59.7 -175.8
N -238.7 448.8 152.0
O 167.0 -317.0 -113.6
H 190.1 -353.4 134.7
N -147.9 279.9 12.6
H 112.2 -203.7 177.0
C -35.5 63.1 -145.1
C -37.5 71.8 -8.8
C -89.5 171.8 83.9
O 21.2 -37.0 46.8
C 61.1 -115.9 -56.1

SMILES: [N-]=[N+]=NC(=O)c1ccc(C(N)=O)o1